## Reaction enthalpies from bond strengths (computed, isolated molecules, 298.15 K, bond dissociation enthalpies in kJ/mol, from a machine-learned potential, ±2 kJ/mol)

CC(C)CC(C)(C)[N+](=O)[O-] + O (water) -> CO (methanol) + CC(C)CC(C)[N+](=O)[O-]: ΔH 68.4 kJ/mol
  broken: C-C in CC(C)CC(C)(C)[N+](=O)[O-] 346.1, O-H in O (water) 496.4
  formed: C-O in CO (methanol) 384.1, C-H in CC(C)CC(C)[N+](=O)[O-] 390.0

CCC(C)(C)CC(C)(C)C + S (hydrogen sulfide) -> CS (methanethiol) + CC(C)(C)CC(C)(C)C: ΔH 13.8 kJ/mol
  broken: C-C in CCC(C)(C)CC(C)(C)C 366.6, S-H in S (hydrogen sulfide) 380.5
  formed: C-S in CS (methanethiol) 311.1, C-H in CC(C)(C)CC(C)(C)C 422.2